Computed proton affinities (isolated molecules, 298.15 K, ±1.9 kJ/mol)

NC(O)C(=O)OCCO

{"ion_formed": "[NH3+]C(O)C(=O)OCCO", "atom": "N", "proton_affinity_kj_per_mol": 913}
{"ion_formed": "NC(O)C(=[OH+])OCCO", "atom": "O", "proton_affinity_kj_per_mol": 858}

Sc1cc(Cl)n[nH]1

{"ion_formed": "Sc1cc(Cl)[nH+][nH]1", "atom": "N", "proton_affinity_kj_per_mol": 871}
{"ion_formed": "[SH2+]c1cc(Cl)n[nH]1", "atom": "S", "proton_affinity_kj_per_mol": 717}